Geometry and vibrations of C=C[C@@H](C[C@@H](C=C)[N+](=O)[O-])[S@@](C)=O, C8H13NO3S (calculated, isolated molecules, Å, at the energy minimum)

Vibrational wavenumbers, cm⁻¹: 17, 40, 50, 61, 70, 74, 118, 171, 184, 203, 247, 262, 282, 318, 345, 373, 396, 429, 493, 539, 621, 643, 691, 698, 778, 784, 855, 898, 946, 955, 959, 962, 967, 982, 1017, 1024, 1055, 1103, 1112, 1144, 1189, 1206, 1243, 1284, 1309, 1318, 1323, 1331, 1349, 1382, 1404, 1451, 1462, 1465, 1468, 1484, 1608, 1690, 1695, 3048, 3054, 3079, 3124, 3137, 3144, 3151, 3152, 3154, 3163, 3177, 3241, 3247
Zero-point energy: 129.2 kcal/mol
Entropy at 298.15 K (vibrations below 60 cm^-1 counted as 60): 522.3 J/(mol K)
Rotational constants (GHz): 0.947, 0.447, 0.428

26
C8H13NO3S
H -3.6289 -2.1819 1.9914
C 1.1095 0.3130 -0.2904
C -0.0601 0.0932 0.6662
C 1.7999 -0.9703 -0.6314
H -2.3516 -2.9858 0.9242
O 2.3690 1.0697 1.9384
H 0.4574 2.8746 0.8049
O -1.6522 -0.5290 -2.2674
H -0.8428 -1.6542 -0.3675
C 1.8485 -1.4797 -1.8610
S 2.3503 1.4175 0.4960
C 1.4328 2.9543 0.3323
N -1.6560 0.0588 -1.1988
C -2.8036 -2.0789 1.3027
H 1.3791 -0.9772 -2.6966
H -2.8100 0.0282 1.3174
H 2.3502 -2.4155 -2.0591
H 2.0280 3.7108 0.8375
H 0.2901 -0.4567 1.5393
H 2.2637 -1.4938 0.1985
H 1.3373 3.1996 -0.7242
H 0.7946 0.8244 -1.2041
O -1.9958 1.2218 -1.0344
H -0.4652 1.0387 1.0217
C -1.1884 -0.7015 0.0240
C -2.3557 -0.8798 0.9405